**Conformers (computed, isolated molecules, atoms numbered as in the SMILES, hydrogens last, from a machine-learned potential, ±0.4 kJ/mol)**

**C[C@@H](c1nnn[nH]1)[C@H]([N+](=O)[O-])[C@@](Br)(Oc1nsc(F)n1)[C@@H](C)C=O**

| conformer | shape | energy above the lowest (kJ/mol) |
| --- | --- | --- |
| 1 | C1-C2-C3-N4 -107°; C1-C2-C8-N9 -49°; C2-C8-N9-O10 128°; C2-C8-C12-Br13 -58°; C8-C12-O14-C15 -160°; hydrogen bond N7-H···O11 2.13 Å | 0.0 |
| 2 | C1-C2-C3-N4 -108°; C1-C2-C8-N9 -49°; C2-C8-N9-O10 -49°; C2-C8-C12-Br13 -58°; C8-C12-O14-C15 -170°; hydrogen bond N7-H···O10 2.14 Å | 3.1 |
| 3 | C1-C2-C3-N4 -121°; C1-C2-C8-N9 -57°; C2-C8-N9-O10 -22°; C2-C8-C12-Br13 82°; C8-C12-O14-C15 69°; hydrogen bond N7-H···O10 2.15 Å | 8.0 |
| 4 | C1-C2-C3-N4 -107°; C1-C2-C8-N9 -53°; C2-C8-N9-O10 135°; C2-C8-C12-Br13 67°; C8-C12-O14-C15 66°; hydrogen bond N7-H···O11 2.07 Å | 10.9 |
| 5 | C1-C2-C3-N4 35°; C1-C2-C8-N9 -176°; C2-C8-N9-O10 122°; C2-C8-C12-Br13 -171°; C8-C12-O14-C15 -68° | 16.7 |

**C[C@@H](c1nnn[nH]1)[C@H]([N+](=O)[O-])[C@](Br)(Oc1nsc(F)n1)[C@@H](C)C=O**

| conformer | shape | energy above the lowest (kJ/mol) |
| --- | --- | --- |
| 1 | C1-C2-C3-N4 -115°; C1-C2-C8-N9 -45°; C2-C8-N9-O10 -53°; C2-C8-C12-Br13 -175°; C8-C12-O14-C15 143°; hydrogen bond N7-H···O10 2.16 Å | 0.0 |
| 2 | C1-C2-C3-N4 25°; C1-C2-C8-N9 -72°; C2-C8-N9-O10 -78°; C2-C8-C12-Br13 178°; C8-C12-O14-C15 -177°; hydrogen bond N7-H···O24 2.17 Å | 4.8 |
| 3 | C1-C2-C3-N4 39°; C1-C2-C8-N9 -99°; C2-C8-N9-O10 -78°; C2-C8-C12-Br13 -72°; C8-C12-O14-C15 62°; hydrogen bond N7-H···O24 1.91 Å | 4.9 |
| 4 | C1-C2-C3-N4 -117°; C1-C2-C8-N9 -51°; C2-C8-N9-O10 -41°; C2-C8-C12-Br13 67°; C8-C12-O14-C15 85°; hydrogen bond N7-H···O10 2.15 Å | 5.2 |
| 5 | C1-C2-C3-N4 37°; C1-C2-C8-N9 -173°; C2-C8-N9-O10 130°; C2-C8-C12-Br13 -79°; C8-C12-O14-C15 64° | 7.8 |

**CS[C@@H]1CCc2ncncc2[C@@H](CCc2cnccc2N)CN1**

| conformer | shape | energy above the lowest (kJ/mol) |
| --- | --- | --- |
| 1 | C1-S2-C3-C4 -164°; C11-C12-C13-C14 -60°; C12-C13-C14-C15 -58°; C13-C14-C15-C16 100°; C19-C20-N21-H42 -21° | 0.0 |
| 2 | C1-S2-C3-C4 -55°; C11-C12-C13-C14 -59°; C12-C13-C14-C15 -53°; C13-C14-C15-C16 105°; C19-C20-N21-H42 155° | 5.1 |
| 3 | C1-S2-C3-C4 60°; C11-C12-C13-C14 -159°; C12-C13-C14-C15 65°; C13-C14-C15-C16 83°; C19-C20-N21-H42 -12° | 5.9 |
| 4 | C1-S2-C3-C4 77°; C11-C12-C13-C14 -63°; C12-C13-C14-C15 177°; C13-C14-C15-C16 97°; C19-C20-N21-H42 150° | 8.2 |
| 5 | C1-S2-C3-C4 -70°; C11-C12-C13-C14 -66°; C12-C13-C14-C15 -64°; C13-C14-C15-C16 -84°; C19-C20-N21-H42 -27° | 9.9 |

**CS[C@@H]1CCc2ncncc2[C@H](CCc2cnccc2N)CN1**

| conformer | shape | energy above the lowest (kJ/mol) |
| --- | --- | --- |
| 1 | C1-S2-C3-C4 180°; C11-C12-C13-C14 -63°; C12-C13-C14-C15 164°; C13-C14-C15-C16 99°; C19-C20-N21-H42 -159° | 0.0 |
| 2 | C1-S2-C3-C4 77°; C11-C12-C13-C14 62°; C12-C13-C14-C15 51°; C13-C14-C15-C16 -103°; C19-C20-N21-H42 -23° | 0.0 |
| 3 | C1-S2-C3-C4 -81°; C11-C12-C13-C14 66°; C12-C13-C14-C15 57°; C13-C14-C15-C16 76°; C19-C20-N21-H42 -154° | 3.0 |
| 4 | C1-S2-C3-C4 -67°; C11-C12-C13-C14 60°; C12-C13-C14-C15 58°; C13-C14-C15-C16 -100°; C19-C20-N21-H42 21° | 5.2 |
| 5 | C1-S2-C3-C4 -70°; C11-C12-C13-C14 58°; C12-C13-C14-C15 59°; C13-C14-C15-C16 47°; C19-C20-N21-H42 -154° | 5.6 |

**CP(C)CC(C)(C)n1cnc(/N=C(/n2ccc(S)n2)S(N)(=O)=O)n1**

| conformer | shape | energy above the lowest (kJ/mol) |
| --- | --- | --- |
| 1 | C1-P2-C4-C5 98°; P2-C4-C5-C6 -57°; C4-C5-N8-C9 -121°; N10-C11-N12-C13 -56°; N12-C13-N14-C15 24°; hydrogen bond N21-H···N10 2.24 Å | 0.0 |
| 2 | C1-P2-C4-C5 169°; P2-C4-C5-C6 -64°; C4-C5-N8-C9 85°; N10-C11-N12-C13 130°; N12-C13-N14-C15 24° | 4.6 |
| 3 | C1-P2-C4-C5 96°; P2-C4-C5-C6 -175°; C4-C5-N8-C9 8°; N10-C11-N12-C13 55°; N12-C13-N14-C15 -23°; hydrogen bond N21-H···N10 2.22 Å | 5.2 |
| 4 | C1-P2-C4-C5 92°; P2-C4-C5-C6 -50°; C4-C5-N8-C9 -1°; N10-C11-N12-C13 -120°; N12-C13-N14-C15 10°; hydrogen bond N21-H···N19 2.08 Å | 8.2 |
| 5 | C1-P2-C4-C5 90°; P2-C4-C5-C6 -177°; C4-C5-N8-C9 109°; N10-C11-N12-C13 109°; N12-C13-N14-C15 -173° | 16.3 |

**CSC1(S(=O)(=O)CN(C)[C@@]2(CCl)C[C@@H](N)CO2)CCCCC1**

| conformer | shape | energy above the lowest (kJ/mol) |
| --- | --- | --- |
| 1 | C1-S2-C3-S4 -77°; S2-C3-S4-O5 -167°; C3-S4-C7-N8 -68°; S4-C7-N8-C9 -81°; C7-N8-C10-C11 80°; S2 on C3 axial; S4 on C3 equatorial | 0.0 |
| 2 | C1-S2-C3-S4 99°; S2-C3-S4-O5 58°; C3-S4-C7-N8 -91°; S4-C7-N8-C9 116°; C7-N8-C10-C11 -91°; S2 on C3 axial; S4 on C3 equatorial; hydrogen bond N15-H···O6 2.20 Å | 8.5 |
| 3 | C1-S2-C3-S4 -95°; S2-C3-S4-O5 -60°; C3-S4-C7-N8 157°; S4-C7-N8-C9 49°; C7-N8-C10-C11 81°; S2 on C3 axial; S4 on C3 equatorial | 12.3 |
| 4 | C1-S2-C3-S4 -75°; S2-C3-S4-O5 -167°; C3-S4-C7-N8 -61°; S4-C7-N8-C9 115°; C7-N8-C10-C11 70°; S2 on C3 equatorial; S4 on C3 axial | 13.9 |
| 5 | C1-S2-C3-S4 -58°; S2-C3-S4-O5 70°; C3-S4-C7-N8 92°; S4-C7-N8-C9 -125°; C7-N8-C10-C11 -63°; S2 on C3 axial; S4 on C3 equatorial | 23.9 |